# Geometry and vibrations, computed (gas phase, Å, at the energy minimum)

## COC(=O)C[C@H]([SiH3])Cl, C4H9ClO2Si

Frequencies (harmonic, cm-1): 34, 67, 110, 149, 175, 187, 254, 280, 305, 379, 483, 544, 600, 660, 690, 738, 782, 909, 932, 957, 981, 994, 1015, 1073, 1170, 1186, 1218, 1240, 1255, 1284, 1408, 1462, 1484, 1498, 1508, 1787, 2236, 2255, 2312, 3042, 3070, 3090, 3119, 3155, 3187
Zero-point energy: 330.6 kJ/mol
Entropy at 298.15 K (vibrations below 60 cm^-1 counted as 60): 416.9 J/(mol K)
Rotational constants (GHz): 2.145, 0.897, 0.744

17
COC(=O)C[C@H]([SiH3])Cl C4H9ClO2Si
H 1.84 -2.00 -0.68
H -3.10 0.89 2.29
C 1.06 -1.24 -0.78
C -0.47 0.20 0.59
O -1.45 0.06 1.48
Si 1.80 0.22 -1.75
H -1.83 2.07 1.83
H 0.80 0.94 -2.55
C 0.49 -0.96 0.60
H -0.00 -1.85 1.01
H -2.83 1.31 0.57
H 1.30 -0.69 1.27
Cl -0.20 -2.00 -1.82
H 2.52 1.11 -0.82
C -2.36 1.16 1.54
O -0.34 1.16 -0.13
H 2.79 -0.39 -2.66

## CO[C@H](Cl)CC1CC1, C6H11ClO

Frequencies (harmonic, cm-1): 61, 85, 108, 144, 201, 243, 309, 332, 406, 427, 542, 728, 783, 817, 840, 870, 940, 980, 1031, 1052, 1078, 1091, 1144, 1163, 1185, 1186, 1206, 1224, 1233, 1258, 1301, 1339, 1407, 1430, 1472, 1480, 1483, 1499, 1518, 1520, 3024, 3051, 3057, 3100, 3109, 3140, 3147, 3162, 3184, 3227, 3241
Zero-point energy: 428.0 kJ/mol
Entropy at 298.15 K (vibrations below 60 cm^-1 counted as 60): 398.4 J/(mol K)
Rotational constants (GHz): 2.795, 0.939, 0.774

19
CO[C@H](Cl)CC1CC1 C6H11ClO
H -3.07 -1.78 -0.74
C -0.26 1.06 0.10
H 1.24 0.10 -1.17
H 3.17 1.47 -0.38
C 1.13 0.59 -0.22
H -1.55 -2.61 -0.34
C -1.22 -0.10 0.18
C -2.03 -1.92 -1.03
H -1.98 -2.32 -2.04
H 2.08 2.30 0.82
H 2.66 -0.74 0.71
H -0.27 1.59 1.06
H -0.63 1.76 -0.66
C 2.30 1.41 0.25
C 1.99 0.08 0.90
Cl -2.84 0.51 0.78
H -0.93 -0.82 0.94
O -1.34 -0.68 -1.05
H 1.57 0.10 1.90

## CO[C@H](Cl)CCC(C)=O, C6H11ClO2

Frequencies (harmonic, cm-1): 33, 42, 84, 105, 132, 191, 216, 235, 288, 326, 407, 455, 486, 499, 601, 640, 776, 813, 940, 977, 999, 1020, 1085, 1128, 1163, 1186, 1207, 1214, 1236, 1259, 1323, 1361, 1388, 1410, 1430, 1456, 1474, 1475, 1485, 1487, 1500, 1518, 1772, 3026, 3040, 3046, 3064, 3085, 3095, 3102, 3115, 3121, 3162, 3165
Zero-point energy: 435.7 kJ/mol
Entropy at 298.15 K (vibrations below 60 cm^-1 counted as 60): 435.5 J/(mol K)
Rotational constants (GHz): 2.264, 0.751, 0.665

20
CO[C@H](Cl)CCC(C)=O C6H11ClO2
H -2.11 -0.31 -3.24
H -1.70 -1.81 -2.44
C -1.49 -0.09 -1.20
H 0.04 1.81 0.07
O -2.04 0.18 -0.16
H 0.49 -0.55 -1.83
H -3.23 -1.00 -2.04
C 0.84 0.06 0.89
H 2.12 -0.80 3.07
C 1.50 0.09 3.13
H -0.08 1.02 -2.32
H -0.08 -0.40 1.23
O 1.47 0.76 1.88
Cl 1.86 -1.38 0.37
H 1.61 1.36 -0.60
C 0.64 0.97 -0.30
C -2.19 -0.85 -2.30
C -0.06 0.32 -1.48
H 0.49 -0.19 3.43
H 1.91 0.79 3.85

## COC[C@H](Cl)CC(C)(C)C, C8H17ClO

Frequencies (harmonic, cm-1): 19, 67, 79, 117, 167, 184, 222, 234, 246, 278, 295, 305, 339, 354, 380, 409, 437, 454, 547, 724, 761, 901, 915, 950, 952, 961, 983, 1003, 1042, 1064, 1112, 1129, 1175, 1182, 1187, 1228, 1239, 1258, 1274, 1295, 1331, 1350, 1402, 1404, 1407, 1420, 1433, 1473, 1482, 1486, 1490, 1492, 1501, 1512, 1513, 1515, 1523, 1526, 2987, 3000, 3022, 3025, 3027, 3032, 3039, 3057, 3073, 3099, 3101, 3102, 3105, 3107, 3117, 3120, 3145
Zero-point energy: 633.3 kJ/mol
Entropy at 298.15 K (vibrations below 60 cm^-1 counted as 60): 465.2 J/(mol K)
Rotational constants (GHz): 1.313, 0.709, 0.521

27
COC[C@H](Cl)CC(C)(C)C C8H17ClO
C 0.62 -0.35 1.07
H -0.50 -2.95 -0.86
H 1.65 3.90 1.30
H 2.59 0.48 0.86
H -2.00 -1.07 -2.83
H 2.42 2.90 2.56
O 1.17 1.94 1.20
C 0.34 -0.34 -0.43
C 2.12 2.94 1.50
H 1.13 -0.91 -0.92
H -0.86 0.28 -2.75
C -2.15 0.04 -0.35
H -1.36 -2.41 0.58
H -2.21 -0.01 0.73
H -3.11 -0.28 -0.76
H -0.26 -1.38 -2.86
H -2.24 -2.63 -0.94
H 3.01 2.83 0.88
C -1.29 -2.30 -0.50
H 1.94 0.54 2.51
H -0.28 -0.15 1.65
C -1.03 -0.85 -0.90
Cl 1.21 -1.95 1.63
H 0.43 0.70 -0.75
C -1.04 -0.75 -2.43
C 1.68 0.66 1.45
H -1.99 1.09 -0.63

## COC[C@H](Cl)CC(C)=O, C6H11ClO2

Frequencies (harmonic, cm-1): 69, 81, 100, 146, 154, 162, 185, 236, 267, 335, 384, 440, 465, 503, 582, 790, 852, 874, 918, 949, 986, 1025, 1108, 1134, 1143, 1187, 1194, 1219, 1251, 1261, 1318, 1338, 1383, 1400, 1409, 1471, 1473, 1482, 1488, 1504, 1505, 1515, 1770, 3017, 3029, 3042, 3054, 3089, 3096, 3106, 3116, 3129, 3148, 3164
Zero-point energy: 436.9 kJ/mol
Entropy at 298.15 K (vibrations below 60 cm^-1 counted as 60): 428.7 J/(mol K)
Rotational constants (GHz): 1.756, 0.971, 0.747

20
COC[C@H](Cl)CC(C)=O C6H11ClO2
O 0.87 1.63 -0.85
H -0.09 0.34 1.98
O -0.92 -0.97 -0.62
H 1.81 -0.62 -0.19
Cl 2.09 -1.74 1.85
H -0.61 -1.92 1.13
C -0.05 -1.67 0.24
C -1.07 2.21 0.41
C 0.21 1.47 0.15
H -1.28 -0.48 -2.54
H -1.00 2.74 1.36
H 0.30 -2.60 -0.22
C 1.14 -0.80 0.65
C 0.69 0.51 1.24
H 1.53 1.00 1.74
H -0.42 -2.02 -2.33
H 0.44 -0.47 -2.11
H -1.27 2.90 -0.40
C -0.51 -0.99 -1.97
H -1.88 1.48 0.49

## COC[C@H](Cl)CCC#N, C6H10ClNO

Frequencies (harmonic, cm-1): 38, 70, 87, 112, 163, 192, 230, 248, 331, 349, 365, 398, 493, 590, 721, 834, 852, 951, 999, 1023, 1059, 1119, 1138, 1178, 1187, 1199, 1234, 1241, 1264, 1308, 1348, 1367, 1411, 1426, 1480, 1483, 1486, 1501, 1513, 1528, 2297, 2988, 3003, 3040, 3058, 3062, 3074, 3101, 3115, 3125, 3150
Zero-point energy: 409.9 kJ/mol
Entropy at 298.15 K (vibrations below 60 cm^-1 counted as 60): 428.1 J/(mol K)
Rotational constants (GHz): 1.630, 0.823, 0.627

19
COC[C@H](Cl)CCC#N C6H10ClNO
H 3.10 -0.51 0.24
H -1.67 -1.49 0.55
C 1.17 0.46 0.21
Cl 1.00 -2.11 1.11
H -3.07 1.06 1.17
H 1.22 0.77 1.26
C -3.02 0.69 0.15
H -1.09 -0.23 1.65
H -3.63 -0.21 0.06
H 0.29 -1.16 -0.91
C -1.10 -0.55 0.60
H -3.40 1.45 -0.53
C 2.59 0.27 -0.32
C 2.59 -0.11 -1.73
H 3.16 1.19 -0.21
O -1.68 0.43 -0.22
N 2.56 -0.42 -2.85
C 0.31 -0.79 0.11
H 0.66 1.24 -0.35